Calculated isomers (gas phase, 298.15 K):

C10H18N4 (±0.01 eV):

isomer,relative enthalpy (eV)
CC(C)[C@H]1CC[C@H](Cn2cnnn2)C1,0.000
CC(C)[C@H]1CC[C@@H](Cn2cnnn2)C1,0.003

C12H15ClO3 (±0.03 eV):

isomer,relative enthalpy (eV)
C[C@H](CCO)OC(=O)Cc1ccc(Cl)cc1,0.000
COCC(=O)O[C@H](C)Cc1ccc(Cl)cc1,0.587
COc1ccc(CC[C@H](Cl)OC(C)=O)cc1,0.323
C[C@H](COc1ccccc1)OC(=O)CCCl,0.356
COC(CC(C)=O)(OC)c1ccc(Cl)cc1,1.068
COc1ccc(CC[C@H](Cl)CC(=O)O)cc1,0.013
COC(Cc1ccc(Cl)cc1)(OC)[C@H]1CO1,2.347
COc1ccc(C[C@H](C)OC(=O)CCl)cc1,0.506

C7H13NO (±0.008 eV):

isomer,relative enthalpy (eV)
C/C(=C/C(C)C)C(N)=O,0.050
C/C(=C\C(C)C)C(N)=O,0.000